Calculated tautomers (gas phase, 298.15 K, ±0.6 kcal/mol)

| tautomer A | tautomer B | ΔH (A to B) (kcal/mol) | ΔG (A to B) (kcal/mol) |
| --- | --- | --- | --- |
| C=CCNC(=O)c1cccc(OC)c1 | C=CCN=C(O)c1cccc(OC)c1 | 13.2 | 14.1 |